Computed positions (Å), relaxed molecules. Atoms in the order of the SMILES, hydrogens last

atom x y z
O1 1.980 -0.254 0.183
C2 0.820 -0.617 0.197
C3 -0.303 0.338 0.352
C4 -0.068 1.653 0.480
C5 -1.059 2.694 0.616
C6 -0.808 4.041 0.742
C7 -1.986 4.820 0.848
C8 -3.117 4.053 0.803
S9 -2.756 2.390 0.631
C10 0.432 -2.075 0.075
C11 1.578 -2.974 -0.279
C12 1.892 -3.212 -1.725
C13 1.289 -4.314 -0.894
H14 -1.312 -0.059 0.350
H15 0.968 1.977 0.473
H16 0.194 4.443 0.754
H17 -2.000 5.893 0.952
H18 -4.142 4.379 0.860
H19 -0.025 -2.364 1.028
H20 -0.366 -2.158 -0.670
H21 2.426 -2.916 0.387
H22 1.259 -2.729 -2.456
H23 2.928 -3.300 -2.012
H24 0.254 -4.568 -1.074
H25 1.920 -5.145 -0.623

Bonds of each atom but hydrogen, with their lengths:
O1: C2 1.216
C2: O1 1.216, C3 1.482, C10 1.514
C3: C2 1.482, C4 1.342, H14 1.084
C4: C3 1.342, C5 1.444, H15 1.086
C5: C4 1.444, C6 1.376, S9 1.724
C6: C5 1.376, C7 1.416, H16 1.080
C7: C6 1.416, C8 1.367, H17 1.078
C8: C7 1.367, S9 1.710, H18 1.077
S9: C5 1.724, C8 1.710
C10: C2 1.514, C11 1.499, H19 1.096, H20 1.095
C11: C10 1.499, C12 1.499, C13 1.502, H21 1.080
C12: C11 1.499, C13 1.506, H22 1.081, H23 1.079
C13: C11 1.502, C12 1.506, H24 1.081, H25 1.078

Double bonds: O1=C2, C3=C4
Aromatic bonds: C5:C6, C5:S9, C6:C7, C7:C8, C8:S9

C3=C4 E: C2 and C5 on opposite sides

SMILES: O=C(/C=C/c1cccs1)CC1CC1


atom x y z
C1 2.363 -1.715 2.389
C2 1.911 -1.363 1.330
C3 1.277 -0.988 0.066
C4 -0.224 -0.899 0.209
O5 -0.801 -1.856 0.969
C6 -1.006 -0.006 -0.410
S7 -0.337 1.187 -1.513
C8 -1.396 2.537 -0.986
O9 -0.758 0.851 -2.894
H10 2.793 -2.005 3.317
H11 1.501 -1.753 -0.681
H12 1.676 -0.047 -0.302
H13 -0.124 -2.272 1.516
H14 -2.083 -0.068 -0.316
H15 -1.140 3.398 -1.598
H16 -2.431 2.249 -1.162
H17 -1.218 2.749 0.066

Bonds of each atom but hydrogen, with their lengths:
C1: C2 1.204, H10 1.063
C2: C1 1.204, C3 1.463
C3: C2 1.463, C4 1.510, H11 1.092, H12 1.086
C4: C3 1.510, O5 1.351, C6 1.339
O5: C4 1.351, H13 0.965
C6: C4 1.339, S7 1.757, H14 1.083
S7: C6 1.757, C8 1.795, O9 1.482
C8: S7 1.795, H15 1.087, H16 1.089, H17 1.088
O9: S7 1.482

Double bonds: C4=C6, S7=O9
Triple bond: C1#C2

C4=C6 E: O5 and S7 on opposite sides

SMILES: C#CC/C(O)=C\[S@](C)=O


atom x y z
N1 -2.513 2.362 -0.916
C2 -2.231 1.266 -0.682
C3 -1.835 -0.099 -0.318
C4 -0.347 -0.267 -0.195
C5 0.334 -1.146 -0.964
N6 1.658 -1.335 -0.781
C7 2.404 -0.678 0.218
O8 3.579 -0.946 0.339
N9 1.723 0.240 0.978
C10 0.444 0.437 0.787
N11 -0.173 1.329 1.609
H12 -2.332 -0.342 0.624
H13 -2.224 -0.782 -1.073
H14 -0.139 -1.733 -1.740
H15 2.175 -1.991 -1.341
H16 0.461 1.869 2.176
H17 -0.986 1.820 1.279

Bonds of each atom but hydrogen, with their lengths:
N1: C2 1.156
C2: N1 1.156, C3 1.467
C3: C2 1.467, C4 1.502, H12 1.092, H13 1.090
C4: C3 1.502, C5 1.352, C10 1.444
C5: C4 1.352, N6 1.350, H14 1.082
N6: C5 1.350, C7 1.409, H15 1.006
C7: N6 1.409, O8 1.211, N9 1.373
O8: C7 1.211
N9: C7 1.373, C10 1.308
C10: C4 1.444, N9 1.308, N11 1.361
N11: C10 1.361, H16 1.007, H17 1.005

Double bond: C7=O8
Triple bond: N1#C2
Aromatic bonds: C4:C5, C4:C10, C5:N6, N6:C7, C7:N9, N9:C10

SMILES: N#CCc1c[nH]c(=O)nc1N